Tautomeric equilibria (computed, gas phase, 298.15 K, ±0.5 kcal/mol)

| tautomer A | tautomer B | ΔH (A to B) (kcal/mol) | ΔG (A to B) (kcal/mol) |
| --- | --- | --- | --- |
| C=C(O)c1nc([N+](=O)[O-])co1 | CC(=O)c1nc([N+](=O)[O-])co1 | -7.1 | -7.9 |
| C=C(O)c1ncco1 | CC(=O)c1ncco1 | -7.3 | -8.3 |
| CC(C)(C)c1coc(C(=N)O)n1 | CC(C)(C)c1coc(C(N)=O)n1 | -12.7 | -13.2 |
| CC(C)(C)C1=NC(=O)CO1 | CC(C)(C)c1nc(O)co1 | 7.0 | 7.1 |
| CC(C)=C1NC(C(C)C)=CO1 | CC(C)c1coc(C(C)C)n1 | -24.9 | -24.2 |
| CC(C)c1coc(=N)[nH]1 | CC(C)c1coc(N)n1 | -9.8 | -9.3 |